Heats of reaction (computed, gas phase, 298.15 K, machine-learned potential, ±3 kJ/mol):

reaction: heat of reaction (kJ/mol)
CC(=O)CC=CS(C)(=O)=O + [H][H] ⇌ CC(O)CC=CS(C)(=O)=O: -58.2
CC(=O)NC=CC(=O)O + O ⇌ CC(=O)NC(O)CC(=O)O: -24.6
CC(=O)NC=CC(=O)OO + O ⇌ CC(=O)NCC(O)C(=O)OO: -0.7
CC(=O)NC=CCC(=O)O + C=CC=C ⇌ CC(=O)NC1CC=CCC1CC(=O)O: -166.3